Tautomeric equilibria, calculated (gas phase, 298.15 K, ±0.5 kcal/mol)

tautomer A: tautomer B, ΔH (A to B) (kcal/mol), ΔG (A to B) (kcal/mol), B at equilibrium (%)
CC(NO)c1ccn[nH]1: CC(NO)c1cc[nH]n1, 0.7, 0.4, 35
CC(=O)OC1=NC(=O)CC1: CC(=O)Oc1ccc(O)[nH]1, 11.0, 10.6, <1
CC(=O)OC1=CCC(O)=N1: CC(=O)Oc1ccc(O)[nH]1, 0.8, 0.1, 44
CC(=O)OC1=CCC(=O)N1: CC(=O)Oc1ccc(O)[nH]1, 9.8, 9.8, <1
CC(=O)OC1=NC(O)=CC1: CC(=O)Oc1ccc(O)[nH]1, -2.5, -3.1, >99
CC(C)(C)C(N)C(=O)OC=CO: CC(C)(C)C(N)C(=O)OCC=O, -6.6, -6.5, >99
CC(C)(C)C(N)=C(O)OCC=O: CC(C)(C)C(N)C(=O)OCC=O, -26.2, -26.3, >99
CC(C)(C)C(N)=C(O)OC=CO: CC(C)(C)C(N)C(=O)OCC=O, -34.2, -33.9, >99
CC(C)(C)C(=N)C(O)OCC=O: CC(C)(C)C(N)C(=O)OCC=O, -19.0, -19.0, >99
CC(O)=C(O)Cc1ccc(Cl)cc1: CC(=O)C(O)Cc1ccc(Cl)cc1, -9.3, -9.0, >99
CC(O)C(=O)Cc1ccc(Cl)cc1: CC(=O)C(O)Cc1ccc(Cl)cc1, -1.4, -1.4, 91
CC(O)C(O)=Cc1ccc(Cl)cc1: CC(=O)C(O)Cc1ccc(Cl)cc1, -8.5, -8.6, >99
C=C(O)C(O)Cc1ccc(Cl)cc1: CC(=O)C(O)Cc1ccc(Cl)cc1, -12.8, -13.0, >99
CC(=O)OC=C(O)OCCF: CC(=O)OCC(=O)OCCF, -27.3, -26.9, >99
C=C(O)OCC(=O)OCCF: CC(=O)OCC(=O)OCCF, -27.1, -28.0, >99
C=C(O)OC=C(O)OCCF: CC(=O)OCC(=O)OCCF, -53.9, -54.3, >99
C=Cc1nc2cc(N=C(C)O)ccc2[nH]1: C=Cc1nc2ccc(NC(C)=O)cc2[nH]1, -11.1, -11.7, >99
CC=C1N=c2ccc(N=C(C)O)cc2=N1: C=Cc1nc2ccc(NC(C)=O)cc2[nH]1, -30.7, -31.2, >99
C=C(O)N=C1C=Cc2nc(=CC)[nH]c2=C1: C=Cc1nc2ccc(NC(C)=O)cc2[nH]1, -45.3, -46.0, >99
C=Cc1nc2ccc(NC(=C)O)cc2[nH]1: C=Cc1nc2ccc(NC(C)=O)cc2[nH]1, -25.1, -25.6, >99
CC(C)(C)CC(O)C=C(O)N=[N+]=[N-]: CC(C)(C)CC(O)CC(=O)N=[N+]=[N-], -19.4, -19.6, >99
C=C(O)Oc1cscc1C1CC1: CC(=O)Oc1cscc1C1CC1, -24.6, -24.9, >99